## Isomers of C13H19N3O5S2, computed (gas phase, 298.15 K, ±0.014 eV)

isomer	ΔH relative to the lowest isomer listed (eV)
CO[C@H]1O[C@H](SCn2cnc(O)c2[N+](=O)[O-])S[C@@H]2CCCC[C@@H]12	0.000
CO[C@H]1O[C@@H](SCn2cnc(O)c2[N+](=O)[O-])S[C@H]2CCCC[C@H]12	0.070
CO[C@H]1O[C@H](SCn2cnc(O)c2[N+](=O)[O-])S[C@H]2CCCC[C@H]12	0.085
CO[C@H]1O[C@H](SCn2cnc(O)c2[N+](=O)[O-])S[C@@H]2CCCC[C@H]12	0.315